# Calculated geometry (isolated molecules, Å, at the energy minimum)

## COc1cccc(/C=C/C(N)=O)c1, C10H11NO2

Rotational constants (GHz): 1.765, 0.343, 0.288

24
COc1cccc(/C=C/C(N)=O)c1 C10H11NO2
C 0.108 1.293 -3.530
H -2.605 0.574 2.835
C 0.488 0.369 -2.431
C 0.243 -0.240 -0.009
C 1.135 -1.311 0.012
H 2.020 -2.857 1.204
O -0.876 -0.357 3.509
H 1.683 -1.586 -0.878
H 0.783 -2.242 3.265
C -0.016 0.561 -1.206
H 1.168 -0.443 -2.654
C -0.448 0.103 1.162
H 1.191 0.155 -4.880
H -0.691 1.403 -1.095
H -1.270 1.668 3.278
H -1.134 0.936 1.130
C -1.777 0.734 3.527
H -2.158 0.788 4.541
H 0.395 1.545 -5.530
C 1.328 -2.028 1.188
N 0.674 1.001 -4.735
C 0.643 -1.692 2.345
C -0.250 -0.620 2.333
O -0.634 2.247 -3.380

## COc1cccc(/C=C\C(N)=O)c1, C10H11NO2

Rotational constants (GHz): 1.093, 0.641, 0.455

24
COc1cccc(/C=C\C(N)=O)c1 C10H11NO2
H -1.025 -0.030 3.016
O -2.192 -0.477 -1.609
C 0.690 -0.922 2.401
H -1.673 1.745 -2.684
O 0.377 -2.064 2.687
C 0.273 2.149 -1.847
C -0.038 -0.272 -0.513
C -0.884 1.410 -2.026
C 1.282 1.692 -1.002
H -0.130 -1.225 -0.014
C -1.037 0.191 -1.361
C 1.121 0.490 -0.317
C 2.005 -0.606 1.763
N -0.091 0.151 2.694
C 2.180 0.022 0.594
H 0.393 3.086 -2.372
H -1.586 -2.435 -1.275
H 2.186 2.270 -0.868
H 2.863 -0.971 2.310
H -2.338 -1.625 0.119
H 3.198 0.202 0.266
H 0.114 1.045 2.287
C -2.359 -1.729 -0.967
H -3.331 -2.096 -1.279

## COc1cccc(/C=C\C2CC2)c1, C12H14O

Rotational constants (GHz): 1.155, 0.536, 0.388

27
COc1cccc(/C=C\C2CC2)c1 C12H14O
H 0.256 0.220 -0.918
C -0.675 0.565 -0.498
H 0.651 2.069 2.217
C 2.828 -1.365 0.130
C 1.558 0.294 1.634
C -0.675 1.108 0.796
H 0.007 0.267 -3.164
C 0.560 1.190 1.590
H 2.301 -3.070 1.452
C -1.862 1.620 1.318
C -0.753 -0.509 -3.060
H -0.352 -1.327 -2.457
C -3.037 1.561 0.574
H 2.415 0.531 2.256
H -3.944 0.958 -1.289
C -3.042 1.008 -0.696
C -1.853 0.515 -1.234
H 3.240 -1.744 2.275
C 1.611 -1.015 0.960
H -1.865 2.054 2.308
H -3.956 1.951 0.988
H 0.669 -1.405 0.604
H 2.673 -1.943 -0.768
C 2.605 -2.035 1.451
O -1.941 0.007 -2.494
H 3.607 -0.621 0.068
H -1.026 -0.883 -4.041

## COc1cccc(/C=C/CCO)c1, C11H14O2

Rotational constants (GHz): 1.354, 0.368, 0.312

27
COc1cccc(/C=C/CCO)c1 C11H14O2
C -0.420 0.551 0.841
C 1.799 0.821 1.764
H -3.141 -1.423 -1.507
H -2.415 0.191 0.079
H 4.643 -0.697 1.422
C 1.357 1.911 2.522
C -1.112 -1.061 -0.956
H -2.037 -2.752 -1.876
H 3.068 -1.519 1.429
H 3.494 -0.418 0.095
H -0.981 -1.391 -3.661
C 3.593 -0.599 1.167
O -2.212 0.251 -3.367
H 1.257 -0.707 0.359
C 0.036 2.307 2.438
O 3.110 0.497 1.918
C -1.382 -0.123 -0.040
C -0.854 1.632 1.604
H -1.886 1.948 1.541
H 2.064 2.418 3.163
H -1.679 0.672 -2.686
C -1.979 -1.142 -3.286
C -2.139 -1.664 -1.861
H -2.710 -1.609 -3.943
H -0.086 -1.382 -1.115
C 0.921 0.143 0.931
H -0.308 3.147 3.025

## COc1cccc(/C=C\F)c1, C9H9FO

Rotational constants (GHz): 1.479, 0.893, 0.559

20
COc1cccc(/C=C\F)c1 C9H9FO
H -0.158 -1.145 3.387
H -1.721 2.000 -1.449
C -0.097 0.125 -0.263
H -2.216 0.383 -2.007
O -2.428 0.726 0.029
H -3.442 1.561 -1.487
C -2.438 1.191 -1.308
C -0.140 -0.790 2.367
H 3.141 -1.021 0.101
C 1.032 -0.881 1.621
H -0.075 0.475 -1.280
H 1.923 -1.307 2.061
C -1.285 -0.248 1.812
F 1.759 0.403 -2.511
C 1.064 -0.426 0.303
H -2.205 -0.170 2.372
C 2.322 -0.556 -0.433
C 2.629 -0.192 -1.676
H 3.595 -0.337 -2.133
C -1.260 0.210 0.492

## COc1cccc(/C=C\OC(F)(F)F)c1, C10H9F3O2

Rotational constants (GHz): 1.022, 0.320, 0.255

24
COc1cccc(/C=C\OC(F)(F)F)c1 C10H9F3O2
C -1.262 2.954 0.243
H 0.762 -0.305 -0.184
F 1.423 -3.747 -0.181
H 0.616 3.966 -0.077
C -1.917 -0.720 0.307
H 2.905 0.198 0.313
C 0.200 0.604 -0.065
O 2.154 1.998 -0.401
C 0.135 -3.618 0.067
O -0.165 -2.306 0.012
H -2.966 1.677 0.527
C 0.827 1.840 -0.159
C -1.181 0.538 0.187
H -2.980 -0.625 0.483
H -2.161 -2.825 0.352
F -0.547 -4.330 -0.831
C 0.098 3.021 -0.002
C -1.495 -1.983 0.241
F -0.126 -4.145 1.263
C -1.903 1.722 0.336
H 2.557 0.243 -1.433
H -1.829 3.866 0.362
H 3.934 1.154 -0.777
C 2.920 0.822 -0.582